Calculated bond strengths of CC(C)C1CCCC(C(C)(C)C)O1 (gas phase, 298.15 K, from a machine-learned potential, ±0.6 kcal/mol)

bond: radicals formed | bond dissociation enthalpy (kcal/mol)
C-C: [CH3] + C[CH]C1CCCC(C(C)(C)C)O1 | 88.9
C-C: C[CH]C + CC(C)(C)C1CCC[CH]O1 | 86.4
C-C: CC(C)C1CCC[CH]O1 + C[C](C)C | 84.8
C-C: C[C](C)C1CCCC(C(C)C)O1 + [CH3] | 88.1
C-H: [CH2]C(C)C1CCCC(C(C)(C)C)O1 + [H] | 101.6
C-H: C[C](C)C1CCCC(C(C)(C)C)O1 + [H] | 97.6
C-H: CC(C)[C]1CCCC(C(C)(C)C)O1 + [H] | 95.1
C-H: CC(C)C1[CH]CCC(C(C)(C)C)O1 + [H] | 100.1
C-H: CC(C)C1C[CH]CC(C(C)(C)C)O1 + [H] | 98.7
C-H: CC(C)C1CC[CH]C(C(C)(C)C)O1 + [H] | 100.0
C-H: CC(C)C1CCC[C](C(C)(C)C)O1 + [H] | 95.1
C-H: [CH2]C(C)(C)C1CCCC(C(C)C)O1 + [H] | 102.1